Reaction enthalpies from bond strengths (computed, isolated molecules, 298.15 K, bond dissociation enthalpies in kcal/mol, from a machine-learned potential, ±0.5 kcal/mol):

CCCC(C)C[N+](=O)[O-] + bromine, BrBr -> CCCC(Br)C[N+](=O)[O-] + bromomethane, CBr: ΔH -5.1 kcal/mol
  broken: C-C in CCCC(C)C[N+](=O)[O-] 88.7, Br-Br in bromine, BrBr 46.0
  formed: C-Br in CCCC(Br)C[N+](=O)[O-] 69.6, C-Br in bromomethane, CBr 70.2

CC(C)c1ccc(F)o1 + hydrogen fluoride, F -> Fc1ccc(F)o1 + propane, CCC: ΔH 19.4 kcal/mol
  broken: C-C in CC(C)c1ccc(F)o1 111.7, F-H in hydrogen fluoride, F 136.3
  formed: C-F in Fc1ccc(F)o1 130.2, C-H in propane, CCC 98.4